Calculated electron affinities of radicals (isolated molecules, 298.15 K, ±2 kJ/mol):

| radical | anion | electron affinity (kJ/mol) |
| --- | --- | --- |
| C#CC1CCN([NH])C1 | C#CC1CCN([NH-])C1 | 30 |
| C#CC1CCN([N]C(C)=O)C1 | C#CC1CCN([N-]C(C)=O)C1 | 179 |
| C#CC1CCN(NC([CH2])=O)C1 | C#CC1CCN(NC([CH2-])=O)C1 | 181 |
| [C]#CC1CCN(N)C1 | [C-]#CC1CCN(N)C1 | 292 |
| [C]#CC1CCN(N(C)C)C1 | [C-]#CC1CCN(N(C)C)C1 | 296 |
| [C]#CC1CCN(F)C1 | [C-]#CC1CCN(F)C1 | 305 |
| [C]#CC1CCN(NC(C)=O)C1 | [C-]#CC1CCN(NC(C)=O)C1 | 312 |